Acidities of CC(C)c1nccc(CC#N)n1, computed (isolated molecules, 298.15 K, machine-learned potential, ±0.02 eV)

| ion formed | atom | deprotonation enthalpy (eV) |
| --- | --- | --- |
| CC(C)c1nccc([CH-]C#N)n1 | C | 14.574 |